Computed geometry (isolated molecules, Å, at the energy minimum)

NS(=O)(=O)[C@@H]1C[C@@H]1C(=O)OCC(F)(F)F, C6H8F3NO4S:

Rotational constants (GHz): 1.148, 0.277, 0.272

23
NS(=O)(=O)[C@@H]1C[C@@H]1C(=O)OCC(F)(F)F C6H8F3NO4S
N -2.99 -0.50 -0.44
S -2.28 0.36 0.75
O -1.37 1.26 0.11
O -3.31 0.81 1.62
C -1.28 -0.78 1.65
C 0.04 -0.31 2.18
C 0.01 -1.26 1.03
C 0.35 -0.83 -0.36
O -0.20 -1.25 -1.35
O 1.35 0.05 -0.39
C 1.61 0.59 -1.68
C 2.84 1.46 -1.54
F 3.90 0.75 -1.15
F 3.13 2.00 -2.73
F 2.67 2.44 -0.67
H -3.74 -1.09 -0.10
H -2.33 -0.95 -1.06
H -1.87 -1.48 2.22
H 0.32 0.71 1.94
H 0.35 -0.68 3.14
H 0.24 -2.31 1.21
H 1.80 -0.19 -2.41
H 0.77 1.21 -2.00

NS(=O)(=O)[C@@H]1C[C@H]1C(=O)OCC(F)(F)F, C6H8F3NO4S:

Rotational constants (GHz): 1.285, 0.202, 0.192

23
NS(=O)(=O)[C@@H]1C[C@H]1C(=O)OCC(F)(F)F C6H8F3NO4S
N -0.12 3.23 -0.85
S 1.14 2.50 -1.61
O 0.67 1.96 -2.85
O 2.25 3.40 -1.55
C 1.50 1.15 -0.56
C 2.08 -0.08 -1.18
C 0.65 -0.09 -0.70
C 0.37 -0.80 0.57
O 1.13 -0.90 1.50
O -0.86 -1.34 0.56
C -1.19 -2.04 1.75
C -2.60 -2.55 1.58
F -2.71 -3.39 0.55
F -3.47 -1.56 1.39
F -2.96 -3.21 2.69
H -0.98 3.14 -1.37
H 0.10 4.18 -0.61
H 1.82 1.43 0.43
H 2.80 -0.61 -0.58
H 2.21 -0.08 -2.25
H -0.13 -0.08 -1.44
H -0.53 -2.88 1.91
H -1.15 -1.38 2.62

C=C[C@@H](O)[C@H](O)CF, C5H9FO2:

Rotational constants (GHz): 2.778, 1.422, 1.002

17
C=C[C@@H](O)[C@H](O)CF C5H9FO2
C -1.23 -0.72 2.06
C -0.86 0.32 1.31
C -0.81 0.29 -0.18
O -1.58 1.38 -0.66
C 0.61 0.42 -0.70
O 0.50 0.53 -2.11
C 1.47 -0.76 -0.35
F 2.72 -0.59 -0.95
H -1.54 -1.65 1.60
H -1.24 -0.67 3.13
H -0.57 1.25 1.77
H -1.22 -0.66 -0.55
H -1.36 1.48 -1.59
H 1.06 1.33 -0.29
H 1.38 0.59 -2.48
H 1.05 -1.69 -0.74
H 1.63 -0.84 0.73

COC(=O)c1cccc(C(=O)OCCO)c1, C11H12O5:

Rotational constants (GHz): 1.058, 0.243, 0.202

28
COC(=O)c1cccc(C(=O)OCCO)c1 C11H12O5
C -3.52 -0.27 -3.52
O -2.48 -0.05 -2.56
C -2.38 1.22 -2.13
O -3.08 2.11 -2.53
C -1.29 1.39 -1.13
C -1.06 2.68 -0.64
C -0.06 2.89 0.30
C 0.70 1.82 0.76
C 0.46 0.54 0.27
C 1.24 -0.64 0.74
O 1.04 -1.77 0.36
O 2.19 -0.31 1.62
C 3.06 -1.37 2.07
C 2.41 -2.34 3.03
O 1.84 -3.47 2.42
C -0.53 0.32 -0.67
H -4.49 -0.08 -3.07
H -3.43 -1.31 -3.81
H -3.39 0.39 -4.38
H -1.66 3.49 -1.01
H 0.12 3.88 0.68
H 1.48 1.98 1.50
H 3.45 -1.91 1.20
H 3.87 -0.84 2.56
H 1.68 -1.79 3.64
H 3.18 -2.72 3.71
H 1.37 -3.17 1.63
H -0.71 -0.68 -1.04